**Proton affinities of CC(C)(C)CCCCCC=O, computed (isolated molecules, 298.15 K, ±2 kJ/mol)**

ion formed: atom; proton affinity (kJ/mol)
- CC(C)(C)CCCCCC=[OH+]: O; 801